Conformers (computed, gas phase, atoms numbered as in the SMILES, hydrogens last, machine-learned potential, ±0.4 kJ/mol)

CCc1cccc(-c2ccccc2)n1

conformer,shape,ΔE (kJ/mol)
1,C1-C2-C3-C4 105°; C6-C7-C8-C9 -28°,0.00
2,C1-C2-C3-C4 -104°; C6-C7-C8-C9 158°,0.15
3,C1-C2-C3-C4 163°; C6-C7-C8-C9 -156°,2.95

CCc1cccc(CC)n1

conformer,shape,ΔE (kJ/mol)
1,C1-C2-C3-C4 -108°; C6-C7-C8-C9 110°,0.00
2,C1-C2-C3-C4 -108°; C6-C7-C8-C9 -109°,0.08
3,C1-C2-C3-C4 -97°; C6-C7-C8-C9 114°,0.38

CCc1cccc(CO)n1

conformer,shape,ΔE (kJ/mol)
1,C1-C2-C3-C4 108°; C6-C7-C8-O9 180°; C7-C8-O9-H21 0°; hydrogen bond O9-H···N10 1.97 Å,0.00
2,C1-C2-C3-C4 106°; C6-C7-C8-O9 -1°; C7-C8-O9-H21 -179°,9.82

CCc1cccc(N(C)C)n1

conformer,shape,ΔE (kJ/mol)
1,C1-C2-C3-C4 110°; C6-C7-N8-C9 -15°,0.00
2,C1-C2-C3-C4 -111°; C6-C7-N8-C9 -17°,0.08